**Reaction energies (calculated, isolated molecules, 298.15 K, from a machine-learned potential, ±5 kJ/mol)**

reaction	reaction enthalpy (kJ/mol)	Gibbs energy of reaction (kJ/mol)
CC(CC(F)F)C(=O)c1cccc(C(=O)Oc2cccnc2)n1 + ClCl (chlorine) -> CC(CC(F)F)C(=O)c1cccc(C(=O)Oc2cnccc2Cl)n1 + Cl (hydrogen chloride)	-116.8	-111.4
CC(CC(F)F)C(=O)c1cccc(C(=O)Oc2cccnc2)n1 + CO (methanol) -> COC(O)(c1cccc(C(=O)Oc2cccnc2)n1)C(C)CC(F)F	-30.9	26.3
CC(CC(F)F)C(=O)c1cccc(C(=O)Oc2cccnc2)n1 + C (methane) -> CCC(C)C(=O)c1cccc(C(=O)Oc2cccnc2)n1 + FCF	41.0	31.7
CC(CC(F)F)C(=O)c1cccc(C(=O)Oc2cccnc2)n1 + ClCl (chlorine) -> CC(CC(F)F)C(=O)c1ccc(Cl)c(C(=O)Oc2cccnc2)n1 + Cl (hydrogen chloride)	-97.8	-95.0
CC(CC(F)F)C(=O)c1cccc(C(=O)Oc2cccnc2)n1 + C#N (hydrogen cyanide) -> CC(CC(F)F)C(O)(C#N)c1cccc(C(=O)Oc2cccnc2)n1	-39.6	9.5
CC(CC(F)F)C(=O)c1cccc(C(=O)Oc2cccnc2)n1 + O[N+](=O)[O-] (nitric acid) -> CC(CC(F)F)C(=O)c1ccc([N+](=O)[O-])c(C(=O)Oc2cccnc2)n1 + O (water)	-83.8	-76.3
CC(CC(F)F)C(=O)c1cccc(C(=O)Oc2cccnc2)n1 + O (water) -> CC(CC(F)F)C(=O)c1cccc(C(=O)O)n1 + Oc1cccnc1 (3-hydroxypyridine)	-12.1	-20.3
CC(CC(F)F)C(=O)c1cccc(C(=O)Oc2cccnc2)n1 + ClCl (chlorine) -> CC(CC(F)(F)Cl)C(=O)c1cccc(C(=O)Oc2cccnc2)n1 + Cl (hydrogen chloride)	-123.5	-117.8
CC(CC(F)c1cc(C(F)F)ncn1)c1ccc(C=NO)cc1 + ClCl (chlorine) -> CC(CC(F)c1cc(C(F)F)ncn1)c1ccc(C=NO)cc1Cl + Cl (hydrogen chloride)	-108.7	-108.9
CC(CC(F)c1cc(C(F)F)ncn1)c1ccc(C=NO)cc1 + ClCl (chlorine) -> CC(CC(F)c1cc(C(F)F)ncn1)c1ccc(C=NO)c(Cl)c1 + Cl (hydrogen chloride)	-101.0	-98.1
CC(CC(F)c1cc(C(F)F)ncn1)c1ccc(C=NO)cc1 + [H][H] (hydrogen) -> CC(CC(F)c1cc(C(F)F)ncn1)c1ccc(CNO)cc1	-34.4	3.5
CC(CC(F)c1cc(C(F)F)ncn1)c1ccc(C=NO)cc1 + ClCl (chlorine) -> CC(CC(F)c1cc(C(F)(F)Cl)ncn1)c1ccc(C=NO)cc1 + Cl (hydrogen chloride)	-115.1	-110.6
CC(CC(F)c1cc(C(F)F)ncn1)c1ccc(C=NO)cc1 + ClCl (chlorine) -> CC(Cl)(CC(F)c1cc(C(F)F)ncn1)c1ccc(C=NO)cc1 + Cl (hydrogen chloride)	-119.4	-113.8
CC(CC(F)c1cc(C(F)F)ncn1)c1ccc(C=NO)cc1 + C (methane) -> CCC(F)c1cc(C(F)F)ncn1 + CCc1ccc(C=NO)cc1	30.0	7.6
CC(CC(F)c1cc(C(F)F)ncn1)c1ccc(C=NO)cc1 + O[N+](=O)[O-] (nitric acid) -> CC(CC(F)c1cc(C(F)F)nc([N+](=O)[O-])n1)c1ccc(C=NO)cc1 + O (water)	-90.5	-87.0
CC(CC(F)c1cc(C(F)F)ncn1)c1ccc(C=NO)cc1 + C (methane) -> CCC(C)c1ccc(C=NO)cc1 + FCc1cc(C(F)F)ncn1	46.2	24.9
CC(CC(N)=O)(C(=O)O)c1cc2scc(F)c2cc1Cl + C (methane) -> CC (ethane) + NC(=O)CC(C(=O)O)c1cc2scc(F)c2cc1Cl	5.8	-5.2
CC(CC(N)=O)(C(=O)O)c1cc2scc(F)c2cc1Cl + ClCl (chlorine) -> CC(CC(N)=O)(C(=O)O)c1cc2scc(F)c2c(Cl)c1Cl + Cl (hydrogen chloride)	-100.6	-99.4
CC(CC(N)=O)(C(=O)O)c1cc2scc(F)c2cc1Cl + ClCl (chlorine) -> CC(CC(N)=O)(C(=O)O)c1c(Cl)cc2c(F)csc2c1Cl + Cl (hydrogen chloride)	-85.0	-80.6
CC(CC(N)=O)(C(=O)O)c1cc2scc(F)c2cc1Cl + O (water) -> CC(CC(=O)O)(C(=O)O)c1cc2scc(F)c2cc1Cl + N (ammonia)	12.7	11.8
CC(CC(N)=O)(C(=O)O)c1cc2scc(F)c2cc1Cl + ClCl (chlorine) -> CC(C(=O)O)(c1cc2scc(F)c2cc1Cl)C(Cl)C(N)=O + Cl (hydrogen chloride)	-96.5	-91.5
CC(CC(N)=O)(C(=O)O)c1cc2scc(F)c2cc1Cl + O[N+](=O)[O-] (nitric acid) -> CC(CC(N)=O)(C(=O)O)c1c(Cl)cc2c(F)csc2c1[N+](=O)[O-] + O (water)	-71.7	-64.0
CC(CC(N)=O)(C(=O)O)c1cc2scc(F)c2cc1Cl + C (methane) -> CC(C)(CC(N)=O)c1cc2scc(F)c2cc1Cl + O=CO (formic acid)	40.2	30.4
CC(CC(N)=O)(C(=O)O)c1cc2scc(F)c2cc1Cl + ClCl (chlorine) -> NC(=O)CC(CCl)(C(=O)O)c1cc2scc(F)c2cc1Cl + Cl (hydrogen chloride)	-114.8	-109.7